## Enthalpies of homolysis, computed (isolated molecules, 298.15 K, ±1.9 kJ/mol)

### OCC(Cl)C(F)(F)F

| bond | radicals formed | enthalpy of homolysis (kJ/mol) |
| --- | --- | --- |
| C-O | hydroxyl radical, [OH] + [CH2]C(Cl)C(F)(F)F | 395.3 |
| C-C | [CH2]O + FC(F)(F)[CH]Cl | 362.9 |
| C-Cl | OC[CH]C(F)(F)F + chlorine atom, [Cl] | 350.0 |
| C-C | OC[CH]Cl + F[C](F)F | 395.9 |
| C-F | OCC(Cl)[C](F)F + fluorine atom, [F] | 521.5 |
| O-H | [O]CC(Cl)C(F)(F)F + hydrogen atom, [H] | 450.4 |
| C-H | O[CH]C(Cl)C(F)(F)F + hydrogen atom, [H] | 396.3 |
| C-H | OC[C](Cl)C(F)(F)F + hydrogen atom, [H] | 415.9 |

### OCC(Cl)C(F)F

| bond | radicals formed | enthalpy of homolysis (kJ/mol) |
| --- | --- | --- |
| C-O | hydroxyl radical, [OH] + [CH2]C(Cl)C(F)F | 397.8 |
| C-C | [CH2]O + FC(F)[CH]Cl | 365.4 |
| C-Cl | OC[CH]C(F)F + chlorine atom, [Cl] | 357.1 |
| C-C | OC[CH]Cl + F[CH]F | 385.5 |
| C-F | OCC(Cl)[CH]F + fluorine atom, [F] | 494.9 |
| O-H | [O]CC(Cl)C(F)F + hydrogen atom, [H] | 449.8 |
| C-H | O[CH]C(Cl)C(F)F + hydrogen atom, [H] | 395.4 |
| C-H | OC[C](Cl)C(F)F + hydrogen atom, [H] | 414.5 |
| C-H | OCC(Cl)[C](F)F + hydrogen atom, [H] | 423.5 |

### OCC(Cl)C1CO1

| bond | radicals formed | enthalpy of homolysis (kJ/mol) |
| --- | --- | --- |
| C-O | hydroxyl radical, [OH] + [CH2]C(Cl)C1CO1 | 398.4 |
| C-C | [CH2]O + Cl[CH]C1CO1 | 356.8 |
| C-Cl | OC[CH]C1CO1 + chlorine atom, [Cl] | 350.0 |
| C-C | OC[CH]Cl + [CH]1CO1 | 399.2 |
| O-H | [O]CC(Cl)C1CO1 + hydrogen atom, [H] | 447.9 |
| C-H | O[CH]C(Cl)C1CO1 + hydrogen atom, [H] | 399.9 |
| C-H | OC[C](Cl)C1CO1 + hydrogen atom, [H] | 401.6 |
| C-H | OCC(Cl)[C]1CO1 + hydrogen atom, [H] | 428.4 |
| C-H | OCC(Cl)C1[CH]O1 + hydrogen atom, [H] | 436.5 |

### OCC(Cl)Cl

| bond | radicals formed | enthalpy of homolysis (kJ/mol) |
| --- | --- | --- |
| C-O | hydroxyl radical, [OH] + [CH2]C(Cl)Cl | 401.0 |
| C-C | [CH2]O + Cl[CH]Cl | 357.8 |
| C-Cl | OC[CH]Cl + chlorine atom, [Cl] | 339.0 |
| O-H | [O]CC(Cl)Cl + hydrogen atom, [H] | 450.4 |
| C-H | O[CH]C(Cl)Cl + hydrogen atom, [H] | 396.3 |
| C-H | OC[C](Cl)Cl + hydrogen atom, [H] | 405.5 |

### OCC(Cl)Oc1ccccc1

| bond | radicals formed | enthalpy of homolysis (kJ/mol) |
| --- | --- | --- |
| C-O | hydroxyl radical, [OH] + [CH2]C(Cl)Oc1ccccc1 | 400.0 |
| C-C | [CH2]O + Cl[CH]Oc1ccccc1 | 365.5 |
| C-Cl | OC[CH]Oc1ccccc1 + chlorine atom, [Cl] | 352.3 |
| C-O | OC[CH]Cl + phenoxy radical, [O]c1ccccc1 | 287.2 |
| C-O | [O]C(Cl)CO + phenyl radical, [c]1ccccc1 | 420.3 |
| O-H | [O]CC(Cl)Oc1ccccc1 + hydrogen atom, [H] | 449.1 |
| C-H | O[CH]C(Cl)Oc1ccccc1 + hydrogen atom, [H] | 396.9 |
| C-H | OC[C](Cl)Oc1ccccc1 + hydrogen atom, [H] | 408.6 |
| C-H | OCC(Cl)Oc1[c]cccc1 + hydrogen atom, [H] | 472.9 |
| C-H | OCC(Cl)Oc1c[c]ccc1 + hydrogen atom, [H] | 471.9 |
| C-H | OCC(Cl)Oc1cc[c]cc1 + hydrogen atom, [H] | 476.0 |

### OCC(Cl)c1ccncc1

| bond | radicals formed | enthalpy of homolysis (kJ/mol) |
| --- | --- | --- |
| C-O | hydroxyl radical, [OH] + [CH2]C(Cl)c1ccncc1 | 399.6 |
| C-C | [CH2]O + Cl[CH]c1ccncc1 | 315.6 |
| C-Cl | OC[CH]c1ccncc1 + chlorine atom, [Cl] | 313.6 |
| C-C | OC[CH]Cl + [c]1ccncc1 | 422.7 |
| O-H | [O]CC(Cl)c1ccncc1 + hydrogen atom, [H] | 448.6 |
| C-H | O[CH]C(Cl)c1ccncc1 + hydrogen atom, [H] | 395.6 |
| C-H | OC[C](Cl)c1ccncc1 + hydrogen atom, [H] | 371.6 |
| C-H | OCC(Cl)c1[c]cncc1 + hydrogen atom, [H] | 475.8 |
| C-H | OCC(Cl)c1c[c]ncc1 + hydrogen atom, [H] | 450.9 |